# Conformers, computed (isolated molecules, atoms numbered as in the SMILES, hydrogens last, machine-learned potential, ±0.1 kcal/mol)

## O=CCOC(=S)CB(O)O

conformer,shape,relative energy (kcal/mol)
1,O1-C2-C3-O4 5°; C2-C3-O4-C5 77°; C3-O4-C5-S6 6°; O4-C5-C7-B8 77°; C5-C7-B8-O9 172°; hydrogen bond O10-H···O1 1.91 Å,0.00
2,O1-C2-C3-O4 -178°; C2-C3-O4-C5 73°; C3-O4-C5-S6 -1°; O4-C5-C7-B8 -112°; C5-C7-B8-O9 145°,5.45
3,O1-C2-C3-O4 -175°; C2-C3-O4-C5 -177°; C3-O4-C5-S6 -3°; O4-C5-C7-B8 -81°; C5-C7-B8-O9 -174°,8.52
4,O1-C2-C3-O4 4°; C2-C3-O4-C5 76°; C3-O4-C5-S6 10°; O4-C5-C7-B8 77°; C5-C7-B8-O9 81°,8.78

## O=CCOC(=S)CC(F)F

conformer,shape,relative energy (kcal/mol)
1,O1-C2-C3-O4 -176°; C2-C3-O4-C5 71°; C3-O4-C5-S6 1°; O4-C5-C7-C8 111°; C5-C7-C8-F9 -62°,0.00
2,O1-C2-C3-O4 -6°; C2-C3-O4-C5 -77°; C3-O4-C5-S6 -4°; O4-C5-C7-C8 50°; C5-C7-C8-F9 61°,0.60
3,O1-C2-C3-O4 4°; C2-C3-O4-C5 79°; C3-O4-C5-S6 8°; O4-C5-C7-C8 77°; C5-C7-C8-F9 72°,0.75
4,O1-C2-C3-O4 173°; C2-C3-O4-C5 178°; C3-O4-C5-S6 1°; O4-C5-C7-C8 108°; C5-C7-C8-F9 180°,0.87
5,O1-C2-C3-O4 0°; C2-C3-O4-C5 75°; C3-O4-C5-S6 6°; O4-C5-C7-C8 84°; C5-C7-C8-F9 -71°,1.00

## O=CCOC(=S)CC=O

conformer,shape,relative energy (kcal/mol)
1,O1-C2-C3-O4 -177°; C2-C3-O4-C5 71°; C3-O4-C5-S6 4°; O4-C5-C7-C8 78°; C5-C7-C8-O9 -2°,0.00
2,O1-C2-C3-O4 5°; C2-C3-O4-C5 77°; C3-O4-C5-S6 7°; O4-C5-C7-C8 75°; C5-C7-C8-O9 147°,0.46
3,O1-C2-C3-O4 2°; C2-C3-O4-C5 76°; C3-O4-C5-S6 7°; O4-C5-C7-C8 70°; C5-C7-C8-O9 -149°,0.63
4,O1-C2-C3-O4 -5°; C2-C3-O4-C5 -79°; C3-O4-C5-S6 -1°; O4-C5-C7-C8 75°; C5-C7-C8-O9 0°,0.70

## O=[N+]([O-])CC(=S)OCBr

conformer,shape,relative energy (kcal/mol)
1,O1-N2-C4-C5 135°; N2-C4-C5-S6 133°; C4-C5-O7-C8 -178°; C5-O7-C8-Br9 84°,0.00
2,O1-N2-C4-C5 130°; N2-C4-C5-S6 133°; C4-C5-O7-C8 178°; C5-O7-C8-Br9 -80°,0.54
3,O1-N2-C4-C5 -17°; N2-C4-C5-S6 112°; C4-C5-O7-C8 176°; C5-O7-C8-Br9 -180°,1.63

## O=[N+]([O-])CC(=S)OCC(F)F

conformer,shape,relative energy (kcal/mol)
1,O1-N2-C4-C5 46°; N2-C4-C5-S6 -132°; C4-C5-O7-C8 -179°; C5-O7-C8-C9 178°; O7-C8-C9-F10 67°,0.00
2,O1-N2-C4-C5 12°; N2-C4-C5-S6 -106°; C4-C5-O7-C8 -173°; C5-O7-C8-C9 85°; O7-C8-C9-F10 68°,0.45
3,O1-N2-C4-C5 167°; N2-C4-C5-S6 109°; C4-C5-O7-C8 177°; C5-O7-C8-C9 178°; O7-C8-C9-F10 59°,1.19
4,O1-N2-C4-C5 174°; N2-C4-C5-S6 105°; C4-C5-O7-C8 176°; C5-O7-C8-C9 178°; O7-C8-C9-F10 -60°,1.19
5,O1-N2-C4-C5 118°; N2-C4-C5-S6 147°; C4-C5-O7-C8 177°; C5-O7-C8-C9 -106°; O7-C8-C9-F10 69°,1.62

## O=[N+]([O-])CC(=S)OCCCl

conformer,shape,relative energy (kcal/mol)
1,O1-N2-C4-C5 135°; N2-C4-C5-S6 133°; C4-C5-O7-C8 178°; C5-O7-C8-C9 -178°; O7-C8-C9-Cl10 -68°,0.00
2,O1-N2-C4-C5 -48°; N2-C4-C5-S6 134°; C4-C5-O7-C8 177°; C5-O7-C8-C9 -84°; O7-C8-C9-Cl10 -177°,0.11
3,O1-N2-C4-C5 123°; N2-C4-C5-S6 141°; C4-C5-O7-C8 179°; C5-O7-C8-C9 -176°; O7-C8-C9-Cl10 -180°,0.20
4,O1-N2-C4-C5 55°; N2-C4-C5-S6 -136°; C4-C5-O7-C8 -178°; C5-O7-C8-C9 177°; O7-C8-C9-Cl10 -67°,0.58
5,O1-N2-C4-C5 -55°; N2-C4-C5-S6 138°; C4-C5-O7-C8 179°; C5-O7-C8-C9 88°; O7-C8-C9-Cl10 175°,0.61